Electron affinities of radicals (computed, gas phase, 298.15 K, from a machine-learned potential, ±1.8 kJ/mol)

radical: anion | electron affinity (kJ/mol)
- O=C[C](CO)CO: O=C[C-](CO)CO | 238.7
- [O]CC(C=O)CO: O=CC(C[O-])CO | 283.3